## Calculated enthalpies of homolysis of COCOC(=O)C(N)C(C)(C)C (isolated molecules, 298.15 K, some bonds left out, ±2 kJ/mol)

{"bond": "C-H", "radicals_formed": "[CH2]C(C)(C)C(N)C(=O)OCOC + [H]", "enthalpy_of_homolysis_kj_per_mol": 427.5}
{"bond": "N-H", "radicals_formed": "COCOC(=O)C([NH])C(C)(C)C + [H]", "enthalpy_of_homolysis_kj_per_mol": 422.5}
{"bond": "C-H", "radicals_formed": "CO[CH]OC(=O)C(N)C(C)(C)C + [H]", "enthalpy_of_homolysis_kj_per_mol": 410.0}
{"bond": "C-H", "radicals_formed": "[CH2]OCOC(=O)C(N)C(C)(C)C + [H]", "enthalpy_of_homolysis_kj_per_mol": 407.5}
{"bond": "C-O", "radicals_formed": "COC[O] + CC(C)(C)C(N)[C]=O", "enthalpy_of_homolysis_kj_per_mol": 399.9}
{"bond": "C-O", "radicals_formed": "C[O] + [CH2]OC(=O)C(N)C(C)(C)C", "enthalpy_of_homolysis_kj_per_mol": 370.9}
{"bond": "C-C", "radicals_formed": "COCOC(=O)C(N)[C](C)C + [CH3]", "enthalpy_of_homolysis_kj_per_mol": 363.7}
{"bond": "C-C", "radicals_formed": "COCO[C]=O + CC(C)(C)[CH]N", "enthalpy_of_homolysis_kj_per_mol": 355.4}
{"bond": "C-O", "radicals_formed": "[CH3] + CC(C)(C)C(N)C(=O)OC[O]", "enthalpy_of_homolysis_kj_per_mol": 346.2}
{"bond": "C-H", "radicals_formed": "COCOC(=O)[C](N)C(C)(C)C + [H]", "enthalpy_of_homolysis_kj_per_mol": 340.1}
{"bond": "C-N", "radicals_formed": "COCOC(=O)[CH]C(C)(C)C + [NH2]", "enthalpy_of_homolysis_kj_per_mol": 336.3}
{"bond": "C-C", "radicals_formed": "COCOC(=O)[CH]N + C[C](C)C", "enthalpy_of_homolysis_kj_per_mol": 281.9}